# Calculated conformers (gas phase, atoms numbered as in the SMILES, hydrogens last, ±0.4 kJ/mol)

## O[C@@]1(C(F)(F)F)CCNC1

conformer  shape                                 ΔE (kJ/mol)
1          H11-O1-C2-C3 62°; O1-C2-C3-F4 61°     0.00
2          H11-O1-C2-C3 66°; O1-C2-C3-F4 63°     1.06
3          H11-O1-C2-C3 -61°; O1-C2-C3-F4 -177°  1.20
4          H11-O1-C2-C3 67°; O1-C2-C3-F4 59°     5.39

18
O[C@@]1(C(F)(F)F)CCNC1 conformer 1, 0.00 kJ/mol
O 0.22 1.47 1.04
C -0.26 0.29 0.43
C -1.61 -0.05 1.03
F -2.52 0.91 0.82
F -2.11 -1.19 0.53
F -1.51 -0.22 2.36
C -0.32 0.54 -1.08
C 0.92 -0.20 -1.64
N 1.74 -0.59 -0.49
C 0.76 -0.85 0.56
H 0.33 1.30 1.98
H -0.29 1.61 -1.25
H -1.25 0.16 -1.51
H 1.50 0.41 -2.33
H 0.61 -1.10 -2.16
H 2.29 0.21 -0.20
H 1.22 -0.89 1.54
H 0.28 -1.81 0.36

18
O[C@@]1(C(F)(F)F)CCNC1 conformer 2, 1.06 kJ/mol
O -1.06 1.36 0.93
C -0.54 0.23 0.27
C -1.66 -0.77 0.07
F -2.64 -0.31 -0.71
F -1.21 -1.91 -0.49
F -2.22 -1.10 1.25
C 0.07 0.67 -1.07
C 1.58 0.60 -0.82
N 1.77 -0.53 0.09
C 0.66 -0.43 1.03
H -1.33 1.10 1.82
H -0.30 1.66 -1.32
H -0.21 -0.02 -1.86
H 1.92 1.50 -0.31
H 2.16 0.47 -1.73
H 1.67 -1.39 -0.44
H 0.42 -1.39 1.47
H 0.93 0.26 1.83

18
O[C@@]1(C(F)(F)F)CCNC1 conformer 3, 1.20 kJ/mol
O 0.19 -1.75 0.82
C 0.35 -0.45 0.28
C 1.82 -0.09 0.30
F 2.03 1.15 -0.14
F 2.52 -0.92 -0.49
F 2.35 -0.18 1.52
C -0.26 -0.30 -1.12
C -1.62 0.34 -0.84
N -1.39 1.26 0.28
C -0.48 0.53 1.16
H 0.67 -2.37 0.26
H -0.31 -1.26 -1.63
H 0.34 0.38 -1.72
H -2.33 -0.42 -0.52
H -2.04 0.87 -1.69
H -0.91 2.08 -0.07
H 0.13 1.20 1.75
H -1.06 -0.10 1.84

18
O[C@@]1(C(F)(F)F)CCNC1 conformer 4, 5.39 kJ/mol
O -0.72 1.43 0.74
C -0.26 0.47 -0.19
C -0.55 0.99 -1.59
F 0.04 2.16 -1.82
F -1.87 1.17 -1.76
F -0.14 0.14 -2.54
C 1.23 0.28 0.07
C 1.20 -0.71 1.23
N 0.18 -1.66 0.79
C -0.86 -0.92 0.06
H -1.67 1.47 0.69
H 1.70 -0.18 -0.80
H 1.71 1.22 0.31
H 2.15 -1.22 1.36
H 0.94 -0.19 2.15
H -0.21 -2.19 1.56
H -1.10 -1.43 -0.88
H -1.79 -0.81 0.62

## CC(C)(C)[C@@H](C#N)CN

conformer  shape                                                    ΔE (kJ/mol)
1          C1-C2-C5-C6 178°; C2-C5-C8-N9 175°; C5-C8-N9-H22 -174°   0.00
2          C1-C2-C5-C6 177°; C2-C5-C8-N9 179°; C5-C8-N9-H22 -59°    0.05
3          C1-C2-C5-C6 -173°; C2-C5-C8-N9 -64°; C5-C8-N9-H22 -180°  5.01
4          C1-C2-C5-C6 -67°; C2-C5-C8-N9 -83°; C5-C8-N9-H22 60°     7.03
5          C1-C2-C5-C6 55°; C2-C5-C8-N9 171°; C5-C8-N9-H22 -75°     7.76

## C=C(C)/C=N/OC(C)=O

conformer  shape                                                  ΔE (kJ/mol)
1          C1-C2-C4-N5 -180°; C4-N5-O6-C7 -180°; N5-O6-C7-C8 0°   0.00
2          C1-C2-C4-N5 180°; C4-N5-O6-C7 180°; N5-O6-C7-C8 -179°  0.27
3          C1-C2-C4-N5 29°; C4-N5-O6-C7 -175°; N5-O6-C7-C8 2°     16.54
4          C1-C2-C4-N5 0°; C4-N5-O6-C7 180°; N5-O6-C7-C8 0°       16.98
5          C1-C2-C4-N5 0°; C4-N5-O6-C7 -179°; N5-O6-C7-C8 -180°   17.60

18
C=C(C)/C=N/OC(C)=O conformer 1, 0.00 kJ/mol
C -3.11 -0.47 0.03
C -1.80 -0.47 0.28
C -1.17 -1.23 1.40
C -0.93 0.32 -0.60
N 0.33 0.34 -0.39
O 0.94 1.17 -1.35
C 2.30 1.26 -1.22
C 2.95 0.50 -0.11
O 2.87 1.95 -2.01
H -3.53 0.10 -0.79
H -3.80 -1.04 0.65
H -1.92 -1.77 1.96
H -0.64 -0.56 2.07
H -0.43 -1.94 1.02
H -1.37 0.89 -1.42
H 4.02 0.69 -0.16
H 2.75 -0.57 -0.21
H 2.55 0.81 0.85

18
C=C(C)/C=N/OC(C)=O conformer 2, 0.27 kJ/mol
C -2.82 -1.29 0.95
C -1.78 -1.10 0.13
C -1.62 -1.82 -1.18
C -0.74 -0.16 0.52
N 0.26 0.03 -0.25
O 1.12 0.98 0.35
C 2.23 1.24 -0.41
C 3.08 2.25 0.32
O 2.48 0.73 -1.46
H -3.61 -1.98 0.71
H -2.89 -0.75 1.89
H -1.56 -1.10 -2.00
H -0.70 -2.39 -1.19
H -2.46 -2.49 -1.35
H -0.83 0.37 1.47
H 3.38 1.85 1.28
H 2.50 3.15 0.50
H 3.95 2.47 -0.28

18
C=C(C)/C=N/OC(C)=O conformer 3, 16.54 kJ/mol
C -0.24 0.69 2.19
C 0.85 0.66 1.42
C 2.10 1.42 1.73
C 0.90 -0.16 0.20
N -0.16 -0.41 -0.46
O 0.16 -1.25 -1.55
C -0.89 -1.50 -2.39
C -2.21 -0.85 -2.08
O -0.68 -2.22 -3.32
H -1.12 0.10 1.94
H -0.27 1.30 3.08
H 2.36 2.11 0.93
H 1.98 2.00 2.65
H 2.94 0.74 1.86
H 1.86 -0.54 -0.15
H -2.10 0.23 -2.04
H -2.57 -1.18 -1.11
H -2.90 -1.14 -2.87

18
C=C(C)/C=N/OC(C)=O conformer 4, 16.98 kJ/mol
C 1.97 0.72 -0.78
C 1.09 1.39 -0.03
C 1.32 2.80 0.43
C -0.17 0.79 0.41
N -0.48 -0.41 0.10
O -1.74 -0.72 0.65
C -2.18 -1.99 0.37
C -1.29 -2.86 -0.46
O -3.24 -2.31 0.81
H 2.90 1.19 -1.09
H 1.78 -0.29 -1.10
H 0.53 3.46 0.06
H 1.30 2.87 1.52
H 2.28 3.18 0.08
H -0.85 1.38 1.02
H -0.32 -2.99 0.02
H -1.11 -2.41 -1.43
H -1.79 -3.82 -0.58

## C=C(C)/C=N\OC(C)=O

conformer  shape                                                   ΔE (kJ/mol)
1          C1-C2-C4-N5 180°; C4-N5-O6-C7 180°; N5-O6-C7-C8 1°      0.00
2          C1-C2-C4-N5 180°; C4-N5-O6-C7 -180°; N5-O6-C7-C8 -180°  3.91
3          C1-C2-C4-N5 3°; C4-N5-O6-C7 178°; N5-O6-C7-C8 -1°       6.28

18
C=C(C)/C=N\OC(C)=O conformer 1, 0.00 kJ/mol
C 0.71 0.18 -3.02
C 0.14 0.03 -1.81
C -1.31 -0.35 -1.67
C 1.03 0.26 -0.66
N 0.85 0.22 0.61
O -0.47 -0.12 0.94
C -0.70 -0.17 2.30
C 0.45 0.13 3.21
O -1.80 -0.47 2.65
H 0.14 0.03 -3.92
H 1.75 0.45 -3.12
H -1.42 -1.28 -1.11
H -1.86 0.41 -1.12
H -1.74 -0.47 -2.65
H 2.05 0.52 -0.91
H 0.09 0.05 4.23
H 0.83 1.13 3.02
H 1.27 -0.56 3.03

18
C=C(C)/C=N\OC(C)=O conformer 2, 3.91 kJ/mol
C -0.86 -1.39 2.69
C -0.52 -0.82 1.53
C -1.22 -1.17 0.25
C 0.57 0.16 1.61
N 1.16 0.90 0.74
O 0.63 0.70 -0.55
C 1.26 1.48 -1.49
C 0.63 1.21 -2.82
O 2.15 2.24 -1.27
H -0.36 -1.15 3.62
H -1.66 -2.13 2.74
H -0.52 -1.57 -0.48
H -1.99 -1.92 0.45
H -1.69 -0.29 -0.19
H 0.99 0.32 2.60
H 1.11 1.82 -3.58
H 0.74 0.16 -3.08
H -0.43 1.44 -2.78

18
C=C(C)/C=N\OC(C)=O conformer 3, 6.28 kJ/mol
C -1.81 -0.41 1.07
C -1.65 -0.28 -0.26
C -2.80 -0.50 -1.21
C -0.40 0.06 -0.95
N 0.80 0.27 -0.55
O 0.92 0.17 0.85
C 2.21 0.34 1.30
C 3.28 0.58 0.29
O 2.37 0.27 2.49
H -2.79 -0.66 1.46
H -1.01 -0.26 1.77
H -2.58 -1.29 -1.92
H -3.70 -0.77 -0.66
H -3.00 0.40 -1.78
H -0.46 0.15 -2.02
H 4.22 0.68 0.83
H 3.07 1.48 -0.28
H 3.33 -0.24 -0.42

## C/C=C/CNC(C)=O

conformer  shape                                                   ΔE (kJ/mol)
1          C2-C3-C4-N5 -119°; C3-C4-N5-C6 -122°; C4-N5-C6-C7 179°  0.00
2          C2-C3-C4-N5 119°; C3-C4-N5-C6 97°; C4-N5-C6-C7 -174°    0.06
3          C2-C3-C4-N5 6°; C3-C4-N5-C6 -100°; C4-N5-C6-C7 177°     2.25
4          C2-C3-C4-N5 -111°; C3-C4-N5-C6 85°; C4-N5-C6-C7 -177°   3.15

19
C/C=C/CNC(C)=O conformer 1, 0.00 kJ/mol
C 1.68 -2.73 -1.55
C 1.13 -1.34 -1.55
C 0.11 -0.94 -0.79
C -0.44 0.45 -0.81
N -0.32 1.10 0.48
C -1.39 1.58 1.17
C -1.07 2.19 2.51
O -2.53 1.54 0.73
H 2.74 -2.73 -1.30
H 1.60 -3.18 -2.54
H 1.16 -3.37 -0.84
H 1.59 -0.63 -2.22
H -0.37 -1.63 -0.10
H -1.51 0.46 -1.04
H 0.07 1.04 -1.58
H 0.58 1.11 0.92
H -1.80 1.83 3.23
H -0.07 1.97 2.85
H -1.19 3.27 2.43

19
C/C=C/CNC(C)=O conformer 2, 0.06 kJ/mol
C 1.29 -0.84 -3.11
C 0.94 0.19 -2.09
C 0.87 -0.04 -0.78
C 0.52 1.01 0.23
N -0.69 0.68 0.97
C -0.63 0.09 2.20
C -1.96 -0.32 2.78
O 0.42 -0.10 2.79
H 0.50 -0.95 -3.85
H 2.19 -0.56 -3.66
H 1.47 -1.81 -2.65
H 0.74 1.19 -2.45
H 1.06 -1.03 -0.39
H 0.38 1.97 -0.26
H 1.31 1.11 0.97
H -1.56 0.69 0.49
H -2.01 -1.40 2.81
H -2.81 0.07 2.22
H -2.02 0.04 3.80

19
C/C=C/CNC(C)=O conformer 3, 2.25 kJ/mol
C 1.66 -0.52 -2.60
C 0.91 -0.10 -1.37
C 0.13 0.98 -1.30
C -0.66 1.42 -0.10
N -0.41 0.64 1.10
C -1.25 -0.35 1.50
C -0.81 -1.10 2.73
O -2.29 -0.60 0.93
H 1.35 -1.51 -2.91
H 1.48 0.17 -3.42
H 2.73 -0.55 -2.41
H 1.00 -0.73 -0.50
H 0.02 1.61 -2.17
H -0.45 2.47 0.12
H -1.72 1.33 -0.30
H 0.47 0.75 1.57
H -0.75 -2.16 2.49
H -1.57 -0.99 3.50
H 0.15 -0.77 3.13

19
C/C=C/CNC(C)=O conformer 4, 3.15 kJ/mol
C -0.48 -1.40 2.90
C 0.14 -0.42 1.96
C 0.80 -0.74 0.85
C 1.39 0.28 -0.08
N 0.69 0.34 -1.35
C -0.43 1.11 -1.50
C -1.10 1.02 -2.85
O -0.84 1.83 -0.62
H -0.06 -1.30 3.90
H -1.55 -1.23 2.98
H -0.32 -2.43 2.56
H 0.03 0.63 2.20
H 0.90 -1.79 0.57
H 1.32 1.26 0.37
H 2.43 0.06 -0.29
H 0.94 -0.29 -2.09
H -0.71 0.22 -3.48
H -0.97 1.97 -3.36
H -2.17 0.88 -2.70

## C/C=C\CNC(C)=O

conformer  shape                                                   ΔE (kJ/mol)
1          C2-C3-C4-N5 119°; C3-C4-N5-C6 145°; C4-N5-C6-C7 178°    0.00
2          C2-C3-C4-N5 -121°; C3-C4-N5-C6 -129°; C4-N5-C6-C7 177°  0.00
3          C2-C3-C4-N5 119°; C3-C4-N5-C6 156°; C4-N5-C6-C7 177°    0.15
4          C2-C3-C4-N5 127°; C3-C4-N5-C6 -76°; C4-N5-C6-C7 -12°    9.04

19
C/C=C\CNC(C)=O conformer 1, 0.00 kJ/mol
C -2.10 0.29 2.34
C -1.75 -0.94 1.56
C -1.13 -1.01 0.38
C -0.63 0.14 -0.44
N 0.80 0.04 -0.62
C 1.42 0.44 -1.76
C 2.92 0.33 -1.76
O 0.80 0.88 -2.72
H -1.69 0.23 3.35
H -3.18 0.38 2.44
H -1.73 1.20 1.88
H -2.05 -1.88 2.02
H -0.95 -1.99 -0.05
H -0.90 1.10 0.01
H -1.07 0.12 -1.44
H 1.36 -0.27 0.15
H 3.31 -0.26 -0.93
H 3.35 1.33 -1.72
H 3.23 -0.12 -2.70

19
C/C=C\CNC(C)=O conformer 2, 0.00 kJ/mol
C 2.72 -1.52 -0.72
C 2.08 -0.33 -1.35
C 1.14 0.46 -0.83
C 0.49 0.32 0.51
N -0.95 0.14 0.37
C -1.85 0.90 1.05
C -3.30 0.63 0.73
O -1.52 1.75 1.86
H 2.63 -2.39 -1.37
H 3.79 -1.35 -0.57
H 2.29 -1.78 0.24
H 2.44 -0.07 -2.34
H 0.77 1.29 -1.43
H 0.62 1.22 1.10
H 0.91 -0.51 1.07
H -1.29 -0.53 -0.30
H -3.44 -0.26 0.11
H -3.70 1.50 0.21
H -3.84 0.52 1.66

19
C/C=C\CNC(C)=O conformer 3, 0.15 kJ/mol
C -1.12 2.21 -1.90
C 0.26 1.63 -1.92
C 0.87 0.96 -0.94
C 0.31 0.63 0.40
N 0.24 -0.82 0.57
C 0.24 -1.39 1.80
C 0.09 -2.89 1.82
O 0.34 -0.74 2.82
H -1.69 1.86 -2.77
H -1.67 1.95 -1.00
H -1.08 3.30 -1.97
H 0.83 1.80 -2.83
H 1.88 0.61 -1.11
H 0.95 1.01 1.20
H -0.68 1.07 0.55
H 0.08 -1.38 -0.24
H 0.22 -3.35 0.84
H -0.90 -3.14 2.19
H 0.82 -3.30 2.51

19
C/C=C\CNC(C)=O conformer 4, 9.04 kJ/mol
C 1.43 -1.92 0.16
C 1.18 -1.13 -1.09
C 0.08 -0.44 -1.40
C -1.16 -0.29 -0.57
N -1.54 1.09 -0.36
C -0.95 1.97 0.50
C 0.02 1.38 1.49
O -1.22 3.15 0.48
H 1.57 -2.98 -0.08
H 0.62 -1.85 0.88
H 2.35 -1.59 0.64
H 1.99 -1.13 -1.81
H 0.06 0.08 -2.35
H -2.00 -0.78 -1.07
H -1.05 -0.78 0.40
H -2.13 1.54 -1.04
H -0.48 0.65 2.13
H 0.41 2.18 2.10
H 0.84 0.87 0.98